Electron affinities of radicals (calculated, gas phase, 298.15 K, ±0.7 kcal/mol):

radical: anion; electron affinity (kcal/mol)
- CC(C)([CH]C=O)c1cc(Cl)ccc1S(=O)(=O)Nc1ccccc1: CC(C)([CH-]C=O)c1cc(Cl)ccc1S(=O)(=O)Nc1ccccc1; 65.9
- CC(C)(CC=O)c1cc(Cl)ccc1S(=O)(=O)[N]c1ccccc1: CC(C)(CC=O)c1cc(Cl)ccc1S(=O)(=O)[N-]c1ccccc1; 78.2
- CC(C)(C[CH]C(=O)C1NCCCO1)c1ccccn1: CC(C)(C[CH-]C(=O)C1NCCCO1)c1ccccn1; 47.0
- CC(C)(CCC(=O)C1[N]CCCO1)c1ccccn1: CC(C)(CCC(=O)C1[N-]CCCO1)c1ccccn1; 41.6